Bond dissociation enthalpy by substituent, calculated (gas phase, 298.15 K, machine-learned potential, ±2 kJ/mol):

substituent: molecule; product; bond dissociation enthalpy (kJ/mol)
- 2-furyl: C#CCCC(Br)c1ccco1; C#CCC[C](Br)c1ccco1 + [H]; 357
- 4-(trifluoromethyl)phenyl: C#CCCC(Br)c1ccc(C(F)(F)F)cc1; C#CCC[C](Br)c1ccc(C(F)(F)F)cc1 + [H]; 370
- phenyl: C#CCCC(Br)c1ccccc1; C#CCC[C](Br)c1ccccc1 + [H]; 370
- methylthio: C#CCCC(Br)SC; C#CCC[C](Br)SC + [H]; 390
- methyl: C#CCCC(C)Br; C#CCC[C](C)Br + [H]; 409
- fluoromethyl: C#CCCC(Br)CF; C#CCC[C](Br)CF + [H]; 413
- propargyl: C#CCCC(Br)CC#C; C#CCC[C](Br)CC#C + [H]; 414
- difluoromethyl: C#CCCC(Br)C(F)F; C#CCC[C](Br)C(F)F + [H]; 415
- H: C#CCCCBr; C#CCC[CH]Br + [H]; 416